Distorted molecules, calculated positions (Å) and forces (eV/Å, ±0.009). Atoms in the order of the SMILES, hydrogens last

**c1coc(-c2cnc[nH]2)c1**

Energy above the relaxed shape: 5.728 eV

16
positions, forces
C -1.583 0.828 2.140 1.629 1.081 -2.120
C -1.579 -0.462 2.271 1.872 -2.710 -5.329
O -0.881 -1.105 0.828 0.883 5.741 3.928
C -0.223 0.269 0.424 -3.523 -3.628 -0.401
C 0.401 -0.061 -0.775 1.244 7.659 -0.403
C 1.150 0.754 -1.593 1.003 5.341 -3.459
N 1.959 0.057 -2.536 -0.488 4.885 0.729
C 1.935 -1.121 -2.151 -3.187 -4.206 1.669
N 0.952 -1.132 -0.986 3.790 -16.100 -2.813
C -0.743 1.375 0.944 -2.317 -1.883 3.618
H -2.193 1.324 2.804 -0.867 1.826 1.284
H -2.054 -1.324 2.587 -0.923 -0.826 1.387
H 1.227 1.928 -1.712 -0.638 -2.676 0.646
H 2.158 -1.999 -2.881 -0.271 1.226 2.238
H 0.587 -2.181 -0.685 1.051 3.978 -0.631
H -0.830 2.406 0.691 0.739 0.290 -0.343

**C=C[C@@H](CN)[S@](C)=O**

Energy above the relaxed shape: 1.373 eV

19
positions, forces
C 0.508 -2.583 -0.379 0.632 -1.406 -0.617
C 0.165 -1.434 0.132 -1.353 2.259 1.431
C -0.345 -0.312 -0.714 -0.121 0.373 -1.054
C -1.594 0.439 -0.198 -1.909 -1.464 0.523
N -1.433 1.076 1.121 5.662 0.975 -3.834
S 0.992 0.936 -1.105 -0.870 0.803 1.119
C 1.813 0.946 0.542 7.148 -2.673 -7.823
O 0.242 2.251 -1.192 0.674 -0.816 -0.091
H 0.845 -3.372 0.244 0.220 -0.610 0.525
H 0.514 -2.816 -1.436 -0.124 0.319 -0.050
H 0.101 -1.211 1.231 0.359 -0.518 -1.137
H -0.602 -0.722 -1.728 0.178 0.429 0.810
H -1.986 1.172 -0.987 0.517 -1.311 0.984
H -2.323 -0.422 0.030 0.601 1.231 -0.975
H -2.216 1.227 1.605 -3.855 0.616 1.802
H -1.020 1.990 0.799 -0.569 -0.894 1.318
H 2.587 1.715 0.431 -0.307 -0.029 0.074
H 1.239 1.118 1.239 -5.955 1.570 6.919
H 2.386 -0.035 0.622 -0.927 1.144 0.075

**CN(/C=C\c1ccc(C(F)(F)F)cc1)CB(O)O**

Energy above the relaxed shape: 6.396 eV

31
positions, forces
C -1.147 0.533 1.942 -4.276 0.064 -6.369
N -0.344 1.544 1.335 2.925 -0.395 -2.857
C 1.094 1.178 1.056 -3.588 -0.084 2.997
C 1.537 -0.051 0.686 2.223 2.198 -1.275
C 0.879 -0.932 -0.316 3.082 2.705 3.873
C -0.187 -0.685 -1.035 -4.469 3.377 -0.363
C -0.682 -1.690 -1.782 -5.869 1.018 -2.571
C -0.137 -2.901 -1.901 1.468 -4.394 -0.475
C -0.823 -3.990 -2.729 0.567 -1.676 -4.811
F 0.115 -5.048 -3.115 -1.824 2.482 1.402
F -1.918 -4.639 -2.340 0.951 0.832 0.862
F -1.240 -3.504 -4.056 1.115 -0.376 2.973
C 1.086 -3.227 -1.263 -2.020 4.476 0.506
C 1.505 -2.064 -0.474 5.906 -8.966 -0.149
C -0.537 2.858 1.895 3.252 0.194 -8.101
B -0.024 4.166 0.832 0.676 -7.564 -1.954
O 0.320 5.281 1.344 0.306 3.889 1.658
O 0.332 3.735 -0.503 0.412 13.081 4.723
H -1.017 0.647 2.899 0.463 -0.553 5.650
H -1.029 -0.471 1.461 0.134 0.909 0.926
H -2.341 0.856 1.698 2.925 -1.004 0.748
H 1.636 1.833 1.723 1.052 0.106 -0.559
H 2.715 -0.074 0.773 -2.542 -0.530 -0.269
H -0.792 0.261 -0.838 0.921 -1.304 -0.610
H -1.777 -1.601 -2.281 2.789 0.174 1.044
H 1.536 -4.172 -1.390 0.718 -0.557 0.208
H 2.546 -2.356 0.091 -2.668 1.339 -1.120
H -1.476 3.062 1.840 -6.264 0.862 0.568
H -0.136 2.959 2.751 2.679 0.859 6.510
H 0.068 5.406 2.280 0.306 -0.174 -1.062
H 0.258 2.936 -0.694 -1.350 -10.991 -2.103

**CC(=O)/C=C(\O)C1CCC1**

Energy above the relaxed shape: 1.622 eV

22
positions, forces
C 0.724 -3.273 -2.081 3.714 2.207 -1.061
C 0.517 -2.446 -0.891 -0.911 -1.421 3.046
O 0.453 -3.128 0.217 0.220 2.720 -2.539
C 0.274 -1.000 -1.037 -0.320 -1.957 5.742
C -0.005 -0.241 0.103 0.630 -6.110 1.055
O -0.127 -0.882 1.358 -0.467 4.787 -1.689
C -0.179 1.124 0.138 -1.879 3.720 -0.434
C 0.594 1.995 1.046 3.237 1.782 3.252
C -0.564 2.959 1.306 -1.636 -1.078 1.154
C -1.455 1.754 0.874 -1.234 0.488 -3.325
H 1.043 -2.624 -2.938 0.059 -0.640 0.606
H -0.144 -3.670 -2.384 -3.281 -1.719 -0.847
H 1.462 -4.043 -1.880 -0.092 -0.005 -0.071
H 0.339 -0.533 -1.909 0.351 1.646 -3.574
H 0.092 -1.771 1.251 0.686 -3.201 -0.663
H -0.110 1.554 -0.856 -0.092 -0.118 -0.279
H 1.547 2.465 0.770 -0.255 -0.173 -0.850
H 0.938 1.566 2.030 -0.952 -0.311 -0.934
H -0.824 3.309 2.336 0.758 -0.219 -0.787
H -0.658 3.788 0.625 0.135 0.124 -0.334
H -2.367 1.937 0.183 1.504 -0.103 1.024
H -1.774 1.042 1.578 -0.174 -0.419 1.512